## Geometry of NN[C@H]1CCCC[C@H](S)C[C@@H]1CCO, C10H22N2OS, calculated (gas phase, Å, at the energy minimum)

36
NN[C@H]1CCCC[C@H](S)C[C@@H]1CCO
H -1.01 -2.40 -2.24
H 0.54 -0.92 -3.57
C 1.28 0.40 2.74
H -0.59 1.55 0.05
H 2.00 -0.17 2.14
H 1.49 -0.51 -0.50
O 0.39 -0.50 3.41
N -1.91 -0.29 1.56
C -0.55 -1.51 -1.81
H -2.17 -1.75 -0.41
H -1.16 -0.54 -3.62
H 1.25 2.30 -1.62
C 1.22 1.22 -1.76
C 0.48 1.34 1.86
H 1.10 2.21 1.66
H -1.51 0.15 2.38
C -0.28 -0.54 -2.97
N -2.43 -1.56 1.97
H -2.09 -0.15 -1.09
H -0.37 1.71 2.44
C -0.02 0.92 -2.60
C 1.28 0.56 -0.38
H 0.38 -1.85 -1.38
H 2.15 0.97 0.12
H -1.88 -1.92 2.74
H -0.88 1.31 -2.06
H -0.16 -1.31 0.95
S 2.68 0.77 -2.76
H -3.37 -1.40 2.30
C -0.82 -0.50 0.60
H 0.05 1.50 -3.52
H 0.91 -1.07 3.98
H 3.60 1.20 -1.88
C -1.47 -0.96 -0.71
C 0.03 0.78 0.50
H 1.83 0.98 3.48

Rotational constants (GHz): 0.868, 0.395, 0.302